## Calculated isomers (gas phase, 298.15 K)

### C9H10O2S (±0.5 kcal/mol)

isomer	enthalpy above the lowest of these (kcal/mol)
CC(=O)SCOc1ccccc1	7.3
O=C(CO)SCc1ccccc1	1.3
O=C(Cc1ccccc1)SCO	0.0

### C6H10N2O4 (±0.2 kcal/mol)

isomer	enthalpy above the lowest of these (kcal/mol)
O=[N+]([O-])[C@H]1CCC[C@H]([N+](=O)[O-])C1	0.0
O=[N+]([O-])[C@H]1CCC[C@@H]([N+](=O)[O-])C1	0.6

### C13H19BN4O4S (±0.3 kcal/mol)

isomer	enthalpy above the lowest of these (kcal/mol)
CO[C@H]1C[C@@]2(B(O)O)CN[C@H](SCc3cc(C=O)ncn3)[C@H]2N1	3.2
CO[C@H]1C[C@]2(B(O)O)CN[C@H](SCc3cc(C=O)ncn3)[C@@H]2N1	0.0

### C6H7F3O2 (±0.5 kcal/mol)

isomer	enthalpy above the lowest of these (kcal/mol)
C=C/C=C(\O)COC(F)(F)F	32.8
C[C@H]1COC(=O)[C@@H]1C(F)(F)F	0.0
C=C[C@H](OC(C)=O)C(F)(F)F	14.7
C=C[C@H](F)OC(=O)CC(F)F	23.6
CC(=O)[C@H](C=O)CC(F)(F)F	12.4
C/C(=C\CC(=O)O)C(F)(F)F	3.7
CC(=O)OC/C=C/C(F)(F)F	13.7
O=C(/C=C/CC(F)(F)F)CO	21.8

### C9H5BrF3N3 (±0.3 kcal/mol)

isomer	enthalpy above the lowest of these (kcal/mol)
N#C[C@H]1[C@@H](Br)c2cnncc2[C@H]1C(F)(F)F	3.6
N#C[C@@H]1[C@@H](Br)c2cnncc2[C@H]1C(F)(F)F	0.0
N#C[C@H]1[C@@H](Br)c2cnncc2[C@@H]1C(F)(F)F	0.1
N#C[C@H]1[C@H](Br)c2cnncc2[C@H]1C(F)(F)F	1.2

### C10H19BN2O2 (±0.2 kcal/mol)

isomer	enthalpy above the lowest of these (kcal/mol)
OB(O)[C@H]1CCN[C@H]2[C@@H]3NCCC[C@@H]3[C@@H]21	4.4
OB(O)[C@H]1CCN[C@H]2[C@H]3NCCC[C@@H]3[C@@H]21	36.5
OB(O)[C@H]1CCN[C@H]2[C@@H]3NCCC[C@@H]3[C@H]21	0.0
OB(O)[C@H]1CCN[C@H]2[C@H]3NCCC[C@H]3[C@@H]21	9.6

### C12H9NO2 (±0.2 kcal/mol)

isomer	enthalpy above the lowest of these (kcal/mol)
C=C/C=C(/C#N)C(=O)Oc1ccccc1	2.4
C=C/C=C(\C#N)C(=O)Oc1ccccc1	0.0

### C4H7FO (±0.16 kcal/mol)

isomer	enthalpy above the lowest of these (kcal/mol)
C[C@H](F)[C@@H]1CO1	0.4
C[C@H](F)[C@H]1CO1	0.0